Reaction enthalpies from bond strengths (calculated, isolated molecules, 298.15 K, bond dissociation enthalpies in kJ/mol, ±2 kJ/mol):

CBc1cccs1 + CCl (chloromethane) -> CBC + Clc1cccs1 (2-chlorothiophene): ΔH 47.5 kJ/mol
  broken: B-C in CBc1cccs1 544.0, C-Cl in CCl (chloromethane) 349.7
  formed: B-C in CBC 436.8, C-Cl in Clc1cccs1 (2-chlorothiophene) 409.4

CC#CBCc1cccs1 + ClCl (chlorine) -> Cl (hydrogen chloride) + CC#CBC(Cl)c1cccs1: ΔH -119.2 kJ/mol
  broken: H-C in CC#CBCc1cccs1 317.5, Cl-Cl in ClCl (chlorine) 242.0
  formed: H-Cl in Cl (hydrogen chloride) 431.1, C-Cl in CC#CBC(Cl)c1cccs1 247.6

CC#CCBC(F)F + Cl (hydrogen chloride) -> CC#CCl + CBC(F)F: ΔH 59.5 kJ/mol
  broken: C-C in CC#CCBC(F)F 482.9, Cl-H in Cl (hydrogen chloride) 431.1
  formed: C-Cl in CC#CCl 458.8, C-H in CBC(F)F 395.7

CC(=O)BCc1ccc(F)cc1 + N (ammonia) -> CN (methylamine) + O=CBCc1ccc(F)cc1: ΔH 84.0 kJ/mol
  broken: C-C in CC(=O)BCc1ccc(F)cc1 232.4, N-H in N (ammonia) 448.6
  formed: C-N in CN (methylamine) 352.4, C-H in O=CBCc1ccc(F)cc1 244.6